## Electron affinities of radicals (calculated, gas phase, 298.15 K, ±0.4 kcal/mol)

radical: anion, electron affinity (kcal/mol)
Cc1ccc([O])[nH]1: Cc1ccc([O-])[nH]1, 29.4
CC1=CC=C(O)[N]1: Cc1ccc(O)[n-]1, 38.4
Cc1ccc([S])[nH]1: Cc1ccc([S-])[nH]1, 41.7
Fc1ccc([S])[nH]1: Fc1ccc([S-])[nH]1, 45.9
FC1=CC=C(S)[N]1: Fc1ccc(S)[n-]1, 52.5
[NH]c1ccc(Cl)[nH]1: [NH-]c1ccc(Cl)[nH]1, 27.7
NC1=CC=C(Cl)[N]1: Nc1ccc(Cl)[n-]1, 41.7
[NH]c1ccc(F)[nH]1: [NH-]c1ccc(F)[nH]1, 23.1
NC1=CC=C(F)[N]1: Nc1ccc(F)[n-]1, 37.1
[O]Cc1ccc(O)[nH]1: [O-]Cc1ccc(O)[nH]1, 52.6
[O]c1ccc(CO)[nH]1: [O-]c1ccc(CO)[nH]1, 38.6
OCC1=CC=C(O)[N]1: OCc1ccc(O)[n-]1, 46.3
[O]c1ccc(F)[nH]1: [O-]c1ccc(F)[nH]1, 33.9
OC1=CC=C(F)[N]1: Oc1ccc(F)[n-]1, 43.2
[O]c1ccc(O)[nH]1: [O-]c1ccc(O)[nH]1, 27.1
OC1=CC=C(O)[N]1: Oc1ccc(O)[n-]1, 34.1